**Computed electron affinities of radicals (gas phase, 298.15 K, ±0.4 kcal/mol)**

| radical | anion | electron affinity (kcal/mol) |
| --- | --- | --- |
| CC([S])CN | CC([S-])CN | 53.0 |
| [O]C1CCOC1 | [O-]C1CCOC1 | 48.9 |